**Proton affinities (calculated, isolated molecules, 298.15 K, machine-learned potential, ±2 kJ/mol)**

COC(=O)C1CC(F)CCC1Cl

ion formed: atom, proton affinity (kJ/mol)
COC(=[OH+])C1CC(F)CCC1Cl: O, 838
C[OH+]C(=O)C1CC(F)CCC1Cl: O, 767

COC(=O)C1CC(NC(C)=O)CCC1O

COC(=O)C1CC(NC(C)=[OH+])CCC1O: O, 912
COC(=[OH+])C1CC(NC(C)=O)CCC1O: O, 885